Conformers (calculated, isolated molecules, atoms numbered as in the SMILES, hydrogens last, machine-learned potential, ±0.1 kcal/mol)

N[C@@]1(CO)C[C@H]([C@@H](F)N2CCC2)[C@H](Cl)O1:

conformer,shape,ΔE (kcal/mol)
1,H16-N1-C2-C3 49°; N1-C2-C3-O4 -59°; C2-C3-O4-H20 -64°; C5-C6-C7-F8 57°; C6-C7-N9-C10 -67°,0.00
2,H16-N1-C2-C3 56°; N1-C2-C3-O4 -179°; C2-C3-O4-H20 51°; C5-C6-C7-F8 57°; C6-C7-N9-C10 -177°,1.75
3,H16-N1-C2-C3 63°; N1-C2-C3-O4 60°; C2-C3-O4-H20 177°; C5-C6-C7-F8 56°; C6-C7-N9-C10 -177°,3.56
4,H16-N1-C2-C3 -179°; N1-C2-C3-O4 69°; C2-C3-O4-H20 170°; C5-C6-C7-F8 57°; C6-C7-N9-C10 -66°,4.33
5,H16-N1-C2-C3 -177°; N1-C2-C3-O4 -178°; C2-C3-O4-H20 53°; C5-C6-C7-F8 50°; C6-C7-N9-C10 73°,4.88

C=C[C@@H](Br)O/C=C\C(N)=O:

conformer,shape,ΔE (kcal/mol)
1,C1-C2-C3-Br4 -127°; C2-C3-O5-C6 164°; C3-O5-C6-C7 165°; C6-C7-C8-N9 -3°; C7-C8-N9-H17 -172°,0.00
2,C1-C2-C3-Br4 113°; C2-C3-O5-C6 170°; C3-O5-C6-C7 -179°; C6-C7-C8-N9 2°; C7-C8-N9-H17 -5°,0.17
3,C1-C2-C3-Br4 -135°; C2-C3-O5-C6 -63°; C3-O5-C6-C7 170°; C6-C7-C8-N9 1°; C7-C8-N9-H17 174°,0.85
4,C1-C2-C3-Br4 10°; C2-C3-O5-C6 -57°; C3-O5-C6-C7 173°; C6-C7-C8-N9 2°; C7-C8-N9-H17 7°,1.42

CC(C)CC(=O)O/N=C/[Si](C)(C)C:

conformer,shape,ΔE (kcal/mol)
1,C1-C2-C4-C5 171°; C2-C4-C5-O6 -24°; C4-C5-O7-N8 178°; C5-O7-N8-C9 -178°; N8-C9-Si10-C11 4°,0.00
2,C1-C2-C4-C5 63°; C2-C4-C5-O6 55°; C4-C5-O7-N8 179°; C5-O7-N8-C9 -180°; N8-C9-Si10-C11 0°,0.17
3,C1-C2-C4-C5 166°; C2-C4-C5-O6 -4°; C4-C5-O7-N8 -2°; C5-O7-N8-C9 176°; N8-C9-Si10-C11 -130°,0.25
4,C1-C2-C4-C5 176°; C2-C4-C5-O6 102°; C4-C5-O7-N8 -3°; C5-O7-N8-C9 179°; N8-C9-Si10-C11 121°,0.30
5,C1-C2-C4-C5 66°; C2-C4-C5-O6 20°; C4-C5-O7-N8 -177°; C5-O7-N8-C9 178°; N8-C9-Si10-C11 66°,0.62

CC(C)CC(=O)O/N=C\[Si](C)(C)C:

conformer,shape,ΔE (kcal/mol)
1,C1-C2-C4-C5 -168°; C2-C4-C5-O6 7°; C4-C5-O7-N8 -1°; C5-O7-N8-C9 180°; N8-C9-Si10-C11 -60°,0.00
2,C1-C2-C4-C5 -180°; C2-C4-C5-O6 -103°; C4-C5-O7-N8 6°; C5-O7-N8-C9 -178°; N8-C9-Si10-C11 60°,0.31
3,C1-C2-C4-C5 63°; C2-C4-C5-O6 58°; C4-C5-O7-N8 -178°; C5-O7-N8-C9 -171°; N8-C9-Si10-C11 60°,0.61
4,C1-C2-C4-C5 -66°; C2-C4-C5-O6 -30°; C4-C5-O7-N8 176°; C5-O7-N8-C9 175°; N8-C9-Si10-C11 62°,0.64
5,C1-C2-C4-C5 -170°; C2-C4-C5-O6 21°; C4-C5-O7-N8 -177°; C5-O7-N8-C9 179°; N8-C9-Si10-C11 62°,0.65

C=C[C@@H](S/C=C/B(O)O)c1cccs1:

conformer,shape,ΔE (kcal/mol)
1,C1-C2-C3-S4 115°; C2-C3-S4-C5 -61°; C3-S4-C5-C6 -174°; C5-C6-B7-O8 179°; C6-B7-O8-H21 0°,0.00
2,C1-C2-C3-S4 117°; C2-C3-S4-C5 70°; C3-S4-C5-C6 -170°; C5-C6-B7-O8 178°; C6-B7-O8-H21 -1°,0.22
3,C1-C2-C3-S4 110°; C2-C3-S4-C5 172°; C3-S4-C5-C6 176°; C5-C6-B7-O8 -177°; C6-B7-O8-H21 0°,0.31

C=C[C@@H](S/C=C\B(O)O)c1cccs1:

conformer,shape,ΔE (kcal/mol)
1,C1-C2-C3-S4 108°; C2-C3-S4-C5 175°; C3-S4-C5-C6 -139°; C5-C6-B7-O8 9°; C6-B7-O8-H21 0°,0.00
2,C1-C2-C3-S4 113°; C2-C3-S4-C5 -60°; C3-S4-C5-C6 141°; C5-C6-B7-O8 -8°; C6-B7-O8-H21 1°,0.17
3,C1-C2-C3-S4 105°; C2-C3-S4-C5 49°; C3-S4-C5-C6 117°; C5-C6-B7-O8 -2°; C6-B7-O8-H21 1°,1.57